**Conformers, calculated (isolated molecules, atoms numbered as in the SMILES, hydrogens last, ±0.4 kJ/mol)**

Nc1nn[nH]c1S[C@@H](C(=O)O)c1cccc(CO)c1

conformer	shape	energy above the lowest (kJ/mol)
1	H20-N1-C2-N3 152°; N5-C6-S7-C8 72°; C6-S7-C8-C9 -87°; S7-C8-C9-O10 44°; C8-C9-O11-H24 -178°; hydrogen bond N5-H···O10 2.21 Å	0.00
2	H20-N1-C2-N3 151°; N5-C6-S7-C8 93°; C6-S7-C8-C9 -176°; S7-C8-C9-O10 24°; C8-C9-O11-H24 -178°; hydrogen bond O18-H···N4 2.21 Å	4.20
3	H20-N1-C2-N3 -24°; N5-C6-S7-C8 -87°; C6-S7-C8-C9 59°; S7-C8-C9-O10 20°; C8-C9-O11-H24 -178°	15.10
4	H20-N1-C2-N3 -24°; N5-C6-S7-C8 -88°; C6-S7-C8-C9 58°; S7-C8-C9-O10 23°; C8-C9-O11-H24 -178°	15.35
5	H20-N1-C2-N3 -25°; N5-C6-S7-C8 -85°; C6-S7-C8-C9 62°; S7-C8-C9-O10 12°; C8-C9-O11-H24 -178°; hydrogen bond N5-H···O10 2.30 Å	18.50

Nc1nnc(C(=O)O)s1

conformer	shape	energy above the lowest (kJ/mol)
1	H10-N1-C2-N3 153°; N4-C5-C6-O7 -179°; C5-C6-O8-H12 0°; hydrogen bond O8-H···N4 2.13 Å	0.00
2	H10-N1-C2-N3 -153°; N4-C5-C6-O7 180°; C5-C6-O8-H12 -180°	8.74
3	H10-N1-C2-N3 15°; N4-C5-C6-O7 1°; C5-C6-O8-H12 180°	14.59

Nc1nnc(C(=O)c2ccccc2)nc1OC(F)(F)F

conformer	shape	energy above the lowest (kJ/mol)
1	H21-N1-C2-N3 163°; N4-C5-C6-O7 -143°; C5-C6-C8-C9 18°; N14-C15-O16-C17 -2°; C15-O16-C17-F18 63°	0.00
2	H21-N1-C2-N3 -15°; N4-C5-C6-O7 46°; C5-C6-C8-C9 17°; N14-C15-O16-C17 -2°; C15-O16-C17-F18 -179°	4.93
3	H21-N1-C2-N3 14°; N4-C5-C6-O7 43°; C5-C6-C8-C9 19°; N14-C15-O16-C17 -3°; C15-O16-C17-F18 63°	5.16